## Deprotonation enthalpies (calculated, isolated molecules, 298.15 K, from a machine-learned potential, ±0.5 kcal/mol)

### OCc1ccc(O)s1

ion formed: atom; deprotonation enthalpy (kcal/mol)
- [O-]c1ccc(CO)s1: O; 332.2
- [O-]Cc1ccc(O)s1: O; 366.5

### CC(N)C(=O)OCN

- C[C-](N)C(=O)OCN: C; 369.1
- CC([NH-])C(=O)OCN: N; 386.8

### C#CCC(=O)OCS

- C#CCC(=O)OC[S-]: S; 341.4
- C#C[CH-]C(=O)OCS: C; 345.8
- [C-]#CCC(=O)OCS: C; 372.3

### OC1C=CNC=C1

- OC1C=C[N-]C=C1: N; 353.5
- [O-]C1C=CNC=C1: O; 379.1

### SC1CCCC(S)C1

- [S-]C1CCCC(S)C1: S; 346.2

### O=Cc1nc(F)c[nH]1

- O=Cc1nc(F)c[n-]1: N; 331.9

### C#Cc1coc(F)n1

- [C-]#Cc1coc(F)n1: C; 365.3

### CSN1CCC(C#N)C1

- CSN1CC[C-](C#N)C1: C; 367.2